**Calculated conformers (gas phase, atoms numbered as in the SMILES, hydrogens last, ±0.4 kJ/mol)**

**C/N=C(\CC(N)=O)C1CCC1**

conformer,shape,energy above the lowest (kJ/mol)
1,N2-C3-C4-C5 -93°; C3-C4-C5-N6 22°; C4-C5-N6-H17 -179°; N2-C3-C8-C9 -105°,0.0
2,N2-C3-C4-C5 78°; C3-C4-C5-N6 -10°; C4-C5-N6-H17 -4°; N2-C3-C8-C9 -14°,1.0
3,N2-C3-C4-C5 97°; C3-C4-C5-N6 -86°; C4-C5-N6-H17 12°; N2-C3-C8-C9 4°,2.4

**C/N=C(\CC(N)=O)[Si](C)(C)C**

conformer,shape,energy above the lowest (kJ/mol)
1,N2-C3-C4-C5 -95°; C3-C4-C5-N6 28°; C4-C5-N6-H17 -177°; N2-C3-Si8-C9 17°,0.0
2,N2-C3-C4-C5 62°; C3-C4-C5-N6 36°; C4-C5-N6-H17 -177°; N2-C3-Si8-C9 129°,0.8
3,N2-C3-C4-C5 100°; C3-C4-C5-N6 -125°; C4-C5-N6-H17 -177°; N2-C3-Si8-C9 166°,1.0
4,N2-C3-C4-C5 91°; C3-C4-C5-N6 145°; C4-C5-N6-H17 175°; N2-C3-Si8-C9 -9°,3.7
5,N2-C3-C4-C5 95°; C3-C4-C5-N6 111°; C4-C5-N6-H17 13°; N2-C3-Si8-C9 150°,3.8

**C/N=C(\CC1CC1)C1CC1**

conformer,shape,energy above the lowest (kJ/mol)
1,N2-C3-C4-C5 -94°; C3-C4-C5-C6 -157°; N2-C3-C8-C9 39°,0.0
2,N2-C3-C4-C5 93°; C3-C4-C5-C6 87°; N2-C3-C8-C9 40°,0.0
3,N2-C3-C4-C5 -96°; C3-C4-C5-C6 -88°; N2-C3-C8-C9 44°,0.1
4,N2-C3-C4-C5 113°; C3-C4-C5-C6 -83°; N2-C3-C8-C9 22°,0.5

**C/N=C(\CC1CC1)[C@@H]1CO1**

conformer,shape,energy above the lowest (kJ/mol)
1,N2-C3-C4-C5 80°; C3-C4-C5-C6 -171°; N2-C3-C8-C9 -149°,0.0
2,N2-C3-C4-C5 85°; C3-C4-C5-C6 -39°; N2-C3-C8-C9 -159°,1.3
3,N2-C3-C4-C5 -102°; C3-C4-C5-C6 -154°; N2-C3-C8-C9 -50°,7.4
4,N2-C3-C4-C5 99°; C3-C4-C5-C6 -160°; N2-C3-C8-C9 -30°,8.9
5,N2-C3-C4-C5 -125°; C3-C4-C5-C6 78°; N2-C3-C8-C9 -52°,10.2

**C/N=C(\CC1CC1)P(C)C**

conformer,shape,energy above the lowest (kJ/mol)
1,N2-C3-C4-C5 -75°; C3-C4-C5-C6 -153°; N2-C3-P8-C9 -112°,0.0
2,N2-C3-C4-C5 -88°; C3-C4-C5-C6 94°; N2-C3-P8-C9 -110°,2.9
3,N2-C3-C4-C5 -70°; C3-C4-C5-C6 -167°; N2-C3-P8-C9 123°,3.1
4,N2-C3-C4-C5 78°; C3-C4-C5-C6 -172°; N2-C3-P8-C9 -120°,3.2

**C/N=C(/CC1CC1)c1ccccc1**

conformer,shape,energy above the lowest (kJ/mol)
1,N2-C3-C4-C5 -117°; C3-C4-C5-C6 78°; N2-C3-C8-C9 63°,0.0
2,N2-C3-C4-C5 -112°; C3-C4-C5-C6 77°; N2-C3-C8-C9 -118°,0.1
3,N2-C3-C4-C5 107°; C3-C4-C5-C6 154°; N2-C3-C8-C9 117°,0.3